**Heats of reaction, computed (gas phase, 298.15 K, ±0.5 to 1.2 kcal/mol)**

reaction: type | ΔH (kcal/mol) | ΔG (kcal/mol)
c1ccc2cc(COCc3ccnnc3)ccc2c1 + ClCl → ClC(OCc1ccc2ccccc2c1)c1ccnnc1 + Cl: chlorination of a saturated carbon | -31.9 | -31.4
c1ccc2cc(COCc3ccnnc3)ccc2c1 + ClCl → Clc1cc(COCc2ccnnc2)cc2ccccc12 + Cl: chlorination of the aromatic ring | -28.7 | -28.2
CCCC#CCCC + [H][H] → CCCC=CCCC: hydrogenation of the C#C bond to C=C | -38.0 | -28.9
CCCC#CCCC + ClCl → CCCC#CCCCCl + Cl: chlorination of a saturated carbon | -29.3 | -28.7
O=C(O)N[N+](=O)[O-] + O → N[N+](=O)[O-] + O=C(O)O: hydrolysis of the C(=O)-N bond | -4.4 | -4.9
CC(=O)c1nc(Cl)co1 + ClCl → O=C(CCl)c1nc(Cl)co1 + Cl: chlorination of a saturated carbon | -23.0 | -22.4
CC(=O)c1nc(Cl)co1 + NO → CC(=NO)c1nc(Cl)co1 + O: oxime formation | -12.8 | -11.0
NS(=O)(=O)C1CCCCC1C(=O)C#CC(O)C1CCCCC1 → NS(=O)(=O)C1CCCCC1C(=O)C#CC=C1CCCCC1 + O: loss of water | 2.8 | -8.0
NS(=O)(=O)C1CCCCC1C(=O)C#CC(O)C1CCCCC1 + ClCl → NS(=O)(=O)C1CCCCC1C(=O)C#CC(O)C1CCCCC1Cl + Cl: chlorination of a saturated carbon | -32.4 | -31.0
NCCCCCCC=O + C → CCCCCCC=O + CN: exchange of groups with methane | 5.0 | 4.0
NCCCCCCC=O + C#N → N#CC(O)CCCCCCN: addition of hydrogen cyanide to the carbonyl group | -15.4 | -1.6
O=C(CO[N+](=O)[O-])OCCc1ccccc1 + O[N+](=O)[O-] → O=C(CO[N+](=O)[O-])OCCc1cccc([N+](=O)[O-])c1 + O: nitration of the aromatic ring with nitric acid | -31.3 | -29.3
O=C(CO[N+](=O)[O-])OCCc1ccccc1 + ClCl → O=C(CO[N+](=O)[O-])OCCc1ccc(Cl)cc1 + Cl: chlorination of the aromatic ring | -28.6 | -28.3
ON=C(CF)c1ccc(C(F)(F)F)cc1 + C → Cc1ccc(C(CF)=NO)cc1 + FC(F)F: exchange of groups with methane | 5.0 | 2.4
ON=C(CF)c1ccc(C(F)(F)F)cc1 + ClCl → ON=C(CF)c1ccc(C(F)(F)F)c(Cl)c1 + Cl: chlorination of the aromatic ring | -25.9 | -25.0
C=Cc1ccc(-c2ccccc2)cn1 + ClCl → C=Cc1ccc(-c2cccc(Cl)c2)cn1 + Cl: chlorination of the aromatic ring | -29.3 | -28.7
C=Cc1ccc(-c2ccccc2)cn1 + Br → BrCCc1ccc(-c2ccccc2)cn1: addition of hydrogen bromide to the C=C bond | -15.5 | -4.5
NC1CCCC1CO + C → CC1CCCC1N + CO: exchange of groups with methane | 8.6 | 5.9
NC1CCCC1CO + ClCl → NC1CCC(Cl)C1CO + Cl: chlorination of a saturated carbon | -30.4 | -29.7
NC(=O)c1cccc(NC(=O)CF)c1 + ClCl → NC(=O)c1cc(Cl)cc(NC(=O)CF)c1 + Cl: chlorination of the aromatic ring | -28.6 | -28.1
NC(=O)c1cccc(NC(=O)CF)c1 + O[N+](=O)[O-] → NC(=O)c1ccc([N+](=O)[O-])c(NC(=O)CF)c1 + O: nitration of the aromatic ring with nitric acid | -28.2 | -26.5
CP(C)OC1CCSC1 + OO → CP(C)OC1CCS(=O)C1 + O: oxidation of the sulfur atom with hydrogen peroxide | -51.4 | -50.2
CP(C)OC1CCSC1 + ClCl → CP(CCl)OC1CCSC1 + Cl: chlorination of a saturated carbon | -25.8 | -25.2